**Conformers (computed, isolated molecules, atoms numbered as in the SMILES, hydrogens last, machine-learned potential, ±0.4 kJ/mol)**

**C#CCC(=C)/C=C/C(=C)C**

conformer	shape	ΔE (kJ/mol)
1	C2-C3-C4-C5 0°; C3-C4-C6-C7 0°; C6-C7-C8-C9 180°	0.0
2	C2-C3-C4-C5 -112°; C3-C4-C6-C7 0°; C6-C7-C8-C9 -180°	2.7
3	C2-C3-C4-C5 -1°; C3-C4-C6-C7 147°; C6-C7-C8-C9 -180°	11.7
4	C2-C3-C4-C5 -121°; C3-C4-C6-C7 147°; C6-C7-C8-C9 180°	12.5
5	C2-C3-C4-C5 0°; C3-C4-C6-C7 0°; C6-C7-C8-C9 -35°	13.0

**C#CCC(=C)/C=C\C(=C)C**

conformer	shape	ΔE (kJ/mol)
1	C2-C3-C4-C5 0°; C3-C4-C6-C7 119°; C6-C7-C8-C9 174°	0.0
2	C2-C3-C4-C5 -123°; C3-C4-C6-C7 19°; C6-C7-C8-C9 54°	0.3
3	C2-C3-C4-C5 -11°; C3-C4-C6-C7 14°; C6-C7-C8-C9 61°	0.6
4	C2-C3-C4-C5 -119°; C3-C4-C6-C7 -126°; C6-C7-C8-C9 -171°	1.0
5	C2-C3-C4-C5 120°; C3-C4-C6-C7 -123°; C6-C7-C8-C9 -172°	2.6